# Proton affinities, computed (gas phase, 298.15 K, ±2 kJ/mol)

## CCN=CCC(C)(C)C

ion formed          atom  proton affinity (kJ/mol)
CC[NH+]=CCC(C)(C)C  N     959.8

## CCN=CCCO

ion formed    atom  proton affinity (kJ/mol)
CC[NH+]=CCCO  N     960.0

## CCN=CCNC(C)=O

ion formed         atom  proton affinity (kJ/mol)
CC[NH+]=CCNC(C)=O  N     961.8
CCN=CCNC(C)=[OH+]  O     919.3

## CCN=CCOC(C)=O

ion formed         atom  proton affinity (kJ/mol)
CC[NH+]=CCOC(C)=O  N     943.7

## CCN=CCS(C)(=O)=O

ion formed            atom  proton affinity (kJ/mol)
CC[NH+]=CCS(C)(=O)=O  N     927.5

## CN(C)CC=NCC#N

ion formed         atom  proton affinity (kJ/mol)
C[NH+](C)CC=NCC#N  N     954.0
CN(C)CC=[NH+]CC#N  N     914.2
CN(C)CC=NCC#[NH+]  N     805.5

## CN(C)CC=NCCN

ion formed         atom  proton affinity (kJ/mol)
C[NH+](C)CC=NCCN   N     994.2
CN(C)CC=[NH+]CCN   N     990.7
CN(C)CC=NCC[NH3+]  N     971.4

## CN(C)CC=NCCl

ion formed        atom  proton affinity (kJ/mol)
C[NH+](C)CC=NCCl  N     966.4
CN(C)CC=[NH+]CCl  N     937.5